Calculated bonds broken and formed (gas phase, 298.15 K, bond dissociation enthalpies in kJ/mol, machine-learned potential, ±2 kJ/mol)

O=CC(=O)Cl + OO → O + O=C(O)C(=O)Cl; broken H-C in O=CC(=O)Cl 373.2, O-O in OO 209.5; formed H-O in O 496.4, C-O in O=C(O)C(=O)Cl 442.0; ΔH 582.7 - 938.4 = -355.7 kJ/mol

O=CC(=O)c1ccco1 + Br → O=CC(=O)Br + c1ccoc1; broken C-C in O=CC(=O)c1ccco1 439.8, Br-H in Br 364.7; formed C-Br in O=CC(=O)Br 269.6, C-H in c1ccoc1 501.7; ΔH 804.5 - 771.3 = 33.2 kJ/mol

O=c1cccc[nH]1 + ClCl → O=c1cc(Cl)cc[nH]1 + Cl; broken C-H in O=c1cccc[nH]1 464.7, Cl-Cl in ClCl 242.0; formed C-Cl in O=c1cc(Cl)cc[nH]1 397.8, H-Cl in Cl 431.1; ΔH 706.7 - 828.9 = -122.2 kJ/mol

CCc1cc(=O)cco1 + ClCl → O=c1ccoc(Cl)c1 + CCCl; broken C-C in CCc1cc(=O)cco1 443.8, Cl-Cl in ClCl 242.0; formed C-Cl in O=c1ccoc(Cl)c1 397.5, C-Cl in CCCl 354.2; ΔH 685.8 - 751.7 = -65.9 kJ/mol

O=Cc1cc(=O)cco1 + C → Cc1cc(=O)cco1 + C=O; broken C-C in O=Cc1cc(=O)cco1 401.0, C-H in C 438.0; formed C-C in Cc1cc(=O)cco1 448.9, C-H in C=O 368.5; ΔH 839.0 - 817.4 = 21.6 kJ/mol